Conformers, calculated (gas phase, atoms numbered as in the SMILES, hydrogens last, machine-learned potential, ±0.1 kcal/mol)

COc1ccc(/C=C\C=C/C(F)(F)F)cc1

conformer: shape | relative energy (kcal/mol)
1: C1-O2-C3-C4 1°; C5-C6-C7-C8 -39°; C7-C8-C9-C10 171°; C9-C10-C11-F12 -53° | 0.00
2: C1-O2-C3-C4 -179°; C5-C6-C7-C8 -38°; C7-C8-C9-C10 172°; C9-C10-C11-F12 -175° | 0.05
3: C1-O2-C3-C4 2°; C5-C6-C7-C8 -40°; C7-C8-C9-C10 171°; C9-C10-C11-F12 28° | 0.58
4: C1-O2-C3-C4 3°; C5-C6-C7-C8 -41°; C7-C8-C9-C10 -59°; C9-C10-C11-F12 -138° | 5.04

COc1ccc(/C=C\C=C\C(F)(F)F)cc1

1: C1-O2-C3-C4 1°; C5-C6-C7-C8 -39°; C7-C8-C9-C10 174°; C9-C10-C11-F12 -120° | 0.00
2: C1-O2-C3-C4 -179°; C5-C6-C7-C8 -38°; C7-C8-C9-C10 174°; C9-C10-C11-F12 125° | 0.15
3: C1-O2-C3-C4 1°; C5-C6-C7-C8 -42°; C7-C8-C9-C10 -39°; C9-C10-C11-F12 -117° | 3.89
4: C1-O2-C3-C4 179°; C5-C6-C7-C8 -40°; C7-C8-C9-C10 -39°; C9-C10-C11-F12 -117° | 3.96

C=C(C)c1ncnnc1OCB(O)O

1: C1-C2-C4-N5 155°; N8-C9-O10-C11 2°; C9-O10-C11-B12 172°; O10-C11-B12-O13 173°; C11-B12-O13-H23 179° | 0.00
2: C1-C2-C4-N5 -28°; N8-C9-O10-C11 5°; C9-O10-C11-B12 -67°; O10-C11-B12-O13 161°; C11-B12-O13-H23 177° | 2.36
3: C1-C2-C4-N5 175°; N8-C9-O10-C11 3°; C9-O10-C11-B12 -50°; O10-C11-B12-O13 149°; C11-B12-O13-H23 177° | 2.59
4: C1-C2-C4-N5 -179°; N8-C9-O10-C11 10°; C9-O10-C11-B12 -80°; O10-C11-B12-O13 -117°; C11-B12-O13-H23 3°; hydrogen bond O14-H···N8 1.95 Å | 2.61
5: C1-C2-C4-N5 30°; N8-C9-O10-C11 2°; C9-O10-C11-B12 -66°; O10-C11-B12-O13 156°; C11-B12-O13-H23 -11° | 4.46

Cc1cc2c(cc1[C@H](C)c1nnsn1)O[C@H](C(N)=O)CC2

1: C6-C7-C8-C9 46°; C7-C8-C10-N11 -87°; O15-C16-C17-N18 7°; C16-C17-N18-H32 177° | 0.00
2: C6-C7-C8-C9 51°; C7-C8-C10-N11 -80°; O15-C16-C17-N18 -6°; C16-C17-N18-H32 5° | 0.04
3: C6-C7-C8-C9 46°; C7-C8-C10-N11 -88°; O15-C16-C17-N18 -6°; C16-C17-N18-H32 4° | 0.09
4: C6-C7-C8-C9 45°; C7-C8-C10-N11 79°; O15-C16-C17-N18 8°; C16-C17-N18-H32 178° | 0.30